# Bonds broken and formed (calculated, isolated molecules, 298.15 K, bond dissociation enthalpies in kcal/mol, ±0.5 kcal/mol)

COC(=O)CCCO + CCl -> CO + COC(=O)CCCCl: ΔH 1.5 kcal/mol
  broken: O-C in COC(=O)CCCO 95.8, C-Cl in CCl 83.6
  formed: O-C in CO 91.8, C-Cl in COC(=O)CCCCl 86.1